## Isomers, computed (isolated molecules, 298.15 K)

### C8H12N6O3S2 (±0.013 eV)

isomer,relative enthalpy (eV)
NS(=O)(=O)[C@H](Cc1nnns1)[C@H](CO)n1ccnc1,0.073
NS(=O)(=O)[C@H](Cc1nnns1)[C@@H](CO)n1ccnc1,0.000

### C11H11FO2 (±0.01 eV)

isomer,relative enthalpy (eV)
O=C(/C=C(/O)c1ccccc1)CCF,0.566
O=C(/C=C(\O)c1ccccc1)CCF,0.000

### C9H14O (±0.02 eV)

isomer,relative enthalpy (eV)
CC(=O)C#CCC(C)(C)C,0.315
CC(=O)/C(C)=C/C1CCC1,0.047
C=CCCC(=O)CC(=C)C,0.000

### C9H13N (±0.009 eV)

isomer,relative enthalpy (eV)
C#CCC(=C)/C=C\N(C)C,0.267
C#CCC(=C)/C=C/N(C)C,0.000

### C5H10N2O2 (±0.018 eV)

isomer,relative enthalpy (eV)
NCC/C=C\C[N+](=O)[O-],3.080
CCC/C=N/C[N+](=O)[O-],3.020
COC(=O)C/N=C/CN,0.441
COC/N=C/CC(N)=O,0.289
CC(=O)OC/C=N/CN,0.215
CC(=O)NC/C=N/CO,0.000

### C16H12N2 (±0.03 eV)

isomer,relative enthalpy (eV)
C#Cc1nc2ccc(Cc3ccccc3)cc2[nH]1,1.438
C#Cc1ccc2nc(Cc3ccccc3)[nH]c2c1,1.202
N#Cc1ccc2c(Cc3ccccc3)c[nH]c2c1,0.014
N#Cc1c[nH]c2cc(Cc3ccccc3)ccc12,0.000